# Enthalpies of isomers, calculated (gas phase, 298.15 K, ±0.02 eV)

## C10H20

isomer	relative enthalpy (eV)
CC(C)[C@H]1CCC[C@@H](C)C1	0.000
CC[C@H]1CCC[C@@H](CC)C1	0.036

## C11H10N2O

isomer	relative enthalpy (eV)
NC(=O)c1ccc2cccc(N)c2c1	0.000
NC(=O)c1cccc2ccc(N)cc12	0.043
COc1nccc(-c2ccccc2)n1	1.161